Computed acidities (isolated molecules, 298.15 K, from a machine-learned potential, ±0.4 kcal/mol):

**CC(=O)NCC(C)(C)C**

| ion formed | atom | deprotonation enthalpy (kcal/mol) |
| --- | --- | --- |
| CC(=O)[N-]CC(C)(C)C | N | 358.7 |
| [CH2-]C(=O)NCC(C)(C)C | C | 376.3 |

**CCCC(=O)C(C)=O**

| ion formed | atom | deprotonation enthalpy (kcal/mol) |
| --- | --- | --- |
| CC[CH-]C(=O)C(C)=O | C | 353.6 |
| [CH2-]C(=O)C(=O)CCC | C | 355.8 |

**CS(=O)C(=N)CCl**

| ion formed | atom | deprotonation enthalpy (kcal/mol) |
| --- | --- | --- |
| [CH2-]S(=O)C(=N)CCl | C | 358.9 |

**O=NOCC(O)CS**

| ion formed | atom | deprotonation enthalpy (kcal/mol) |
| --- | --- | --- |
| O=NOCC(O)C[S-] | S | 336.6 |

**ONc1ncc[nH]1**

| ion formed | atom | deprotonation enthalpy (kcal/mol) |
| --- | --- | --- |
| ONc1ncc[n-]1 | N | 342.8 |
| O[N-]c1ncc[nH]1 | N | 355.8 |
| [O-]Nc1ncc[nH]1 | O | 357.0 |

**C#CC(C)Br**

| ion formed | atom | deprotonation enthalpy (kcal/mol) |
| --- | --- | --- |
| [C-]#CC(C)Br | C | 367.9 |